Bonds broken and formed, computed (isolated molecules, 298.15 K, bond dissociation enthalpies in kJ/mol, ±2 kJ/mol)

CC(=O)CC1COC1=O + N (ammonia) -> CC(=O)CN + O=C1CCO1
Broken: C-C in CC(=O)CC1COC1=O 356.4, N-H in N (ammonia) 448.6
Formed: C-N in CC(=O)CN 337.7, C-H in O=C1CCO1 420.0
ΔH = 805.0 - 757.7 = 47.3 kJ/mol

CC(=O)NC(N)C(=O)O + O (water) -> NC(O)C(=O)O + CC(N)=O (acetamide)
Broken: C-N in CC(=O)NC(N)C(=O)O 337.5, O-H in O (water) 496.4
Formed: C-O in NC(O)C(=O)O 336.2, N-H in CC(N)=O (acetamide) 466.9
ΔH = 833.9 - 803.1 = 30.8 kJ/mol